Reaction enthalpies from bond strengths, calculated (gas phase, 298.15 K, bond dissociation enthalpies in kJ/mol, from a machine-learned potential, ±2 kJ/mol)

O=Cc1ccc(Br)[nH]1 + C -> CC=O + Brc1ccc[nH]1; broken C-C in O=Cc1ccc(Br)[nH]1 462.9, C-H in C 438.0; formed C-C in CC=O 353.0, C-H in Brc1ccc[nH]1 502.2; ΔH 900.9 - 855.2 = 45.7 kJ/mol